# Acidities (calculated, gas phase, 298.15 K, ±2 kJ/mol)

## COC1CCCC(C=O)O1

ion formed: atom, deprotonation enthalpy (kJ/mol)
COC1CCC[C-](C=O)O1: C, 1516.3

## COC1CCCC(CN)O1

COC1CCCC(C[NH-])O1: N, 1648.8

## COC1CCCC(CO)O1

COC1CCCC(C[O-])O1: O, 1566.8